# Conformers (calculated, isolated molecules, atoms numbered as in the SMILES, hydrogens last, machine-learned potential, ±0.4 kJ/mol)

## C#C[C@@H](CC(=C)C)OC(C)=O

| conformer | shape | relative energy (kJ/mol) |
| --- | --- | --- |
| 1 | C2-C3-C4-C5 -66°; C3-C4-C5-C6 113°; C2-C3-O8-C9 152°; C3-O8-C9-C10 -180° | 0.0 |
| 2 | C2-C3-C4-C5 82°; C3-C4-C5-C6 116°; C2-C3-O8-C9 163°; C3-O8-C9-C10 175° | 0.8 |
| 3 | C2-C3-C4-C5 -171°; C3-C4-C5-C6 8°; C2-C3-O8-C9 100°; C3-O8-C9-C10 -179° | 0.9 |
| 4 | C2-C3-C4-C5 -62°; C3-C4-C5-C6 119°; C2-C3-O8-C9 81°; C3-O8-C9-C10 -177° | 1.3 |
| 5 | C2-C3-C4-C5 58°; C3-C4-C5-C6 -104°; C2-C3-O8-C9 154°; C3-O8-C9-C10 179° | 3.2 |

## C#C[C@@H](CC1CCC1)OC(C)=O

| conformer | shape | relative energy (kJ/mol) |
| --- | --- | --- |
| 1 | C2-C3-C4-C5 -66°; C3-C4-C5-C6 -169°; C2-C3-O9-C10 152°; C3-O9-C10-C11 180° | 0.0 |
| 2 | C2-C3-C4-C5 -174°; C3-C4-C5-C6 68°; C2-C3-O9-C10 130°; C3-O9-C10-C11 180° | 0.4 |
| 3 | C2-C3-C4-C5 -175°; C3-C4-C5-C6 64°; C2-C3-O9-C10 85°; C3-O9-C10-C11 -178° | 0.8 |
| 4 | C2-C3-C4-C5 62°; C3-C4-C5-C6 75°; C2-C3-O9-C10 156°; C3-O9-C10-C11 178° | 1.0 |
| 5 | C2-C3-C4-C5 -65°; C3-C4-C5-C6 -170°; C2-C3-O9-C10 79°; C3-O9-C10-C11 -178° | 1.3 |

## C#C[C@@H](CCC(C)=O)OC(C)=O

| conformer | shape | relative energy (kJ/mol) |
| --- | --- | --- |
| 1 | C2-C3-C4-C5 -176°; C3-C4-C5-C6 66°; C4-C5-C6-C7 -162°; C2-C3-O9-C10 139°; C3-O9-C10-C11 -176° | 0.0 |
| 2 | C2-C3-C4-C5 62°; C3-C4-C5-C6 77°; C4-C5-C6-C7 -146°; C2-C3-O9-C10 154°; C3-O9-C10-C11 173° | 0.3 |
| 3 | C2-C3-C4-C5 62°; C3-C4-C5-C6 80°; C4-C5-C6-C7 -156°; C2-C3-O9-C10 155°; C3-O9-C10-C11 173° | 0.3 |
| 4 | C2-C3-C4-C5 -61°; C3-C4-C5-C6 -70°; C4-C5-C6-C7 174°; C2-C3-O9-C10 77°; C3-O9-C10-C11 -179° | 4.7 |
| 5 | C2-C3-C4-C5 -177°; C3-C4-C5-C6 176°; C4-C5-C6-C7 -178°; C2-C3-O9-C10 132°; C3-O9-C10-C11 -178° | 7.3 |

## C#C[C@@H](CCOC)OC(C)=O

| conformer | shape | relative energy (kJ/mol) |
| --- | --- | --- |
| 1 | C2-C3-C4-C5 -175°; C3-C4-C5-O6 -75°; C4-C5-O6-C7 172°; C2-C3-O8-C9 145°; C3-O8-C9-C10 172° | 0.0 |
| 2 | C2-C3-C4-C5 -63°; C3-C4-C5-O6 -62°; C4-C5-O6-C7 178°; C2-C3-O8-C9 79°; C3-O8-C9-C10 -180° | 0.7 |
| 3 | C2-C3-C4-C5 -67°; C3-C4-C5-O6 -54°; C4-C5-O6-C7 -67°; C2-C3-O8-C9 156°; C3-O8-C9-C10 -179° | 2.9 |
| 4 | C2-C3-C4-C5 -175°; C3-C4-C5-O6 178°; C4-C5-O6-C7 -180°; C2-C3-O8-C9 136°; C3-O8-C9-C10 -179° | 5.2 |
| 5 | C2-C3-C4-C5 179°; C3-C4-C5-O6 59°; C4-C5-O6-C7 -178°; C2-C3-O8-C9 -62°; C3-O8-C9-C10 177° | 8.1 |

## C#C[C@@H](COC(C)=O)OC(C)=O

| conformer | shape | relative energy (kJ/mol) |
| --- | --- | --- |
| 1 | C2-C3-C4-O5 180°; C3-C4-O5-C6 78°; C4-O5-C6-C7 -173°; C2-C3-O9-C10 144°; C3-O9-C10-C11 179° | 0.0 |
| 2 | C2-C3-C4-O5 58°; C3-C4-O5-C6 95°; C4-O5-C6-C7 -178°; C2-C3-O9-C10 158°; C3-O9-C10-C11 173° | 3.1 |
| 3 | C2-C3-C4-O5 -161°; C3-C4-O5-C6 -91°; C4-O5-C6-C7 174°; C2-C3-O9-C10 148°; C3-O9-C10-C11 175° | 4.4 |
| 4 | C2-C3-C4-O5 -175°; C3-C4-O5-C6 180°; C4-O5-C6-C7 180°; C2-C3-O9-C10 122°; C3-O9-C10-C11 179° | 8.2 |
| 5 | C2-C3-C4-O5 59°; C3-C4-O5-C6 -174°; C4-O5-C6-C7 180°; C2-C3-O9-C10 153°; C3-O9-C10-C11 -179° | 10.6 |

## C#C[C@@H](Cc1ccc([N+](=O)[O-])cc1)OC(C)=O

| conformer | shape | relative energy (kJ/mol) |
| --- | --- | --- |
| 1 | C2-C3-C4-C5 -70°; C3-C4-C5-C6 98°; C7-C8-N9-O10 0°; C2-C3-O14-C15 155°; C3-O14-C15-C16 -179° | 0.0 |
| 2 | C2-C3-C4-C5 179°; C3-C4-C5-C6 81°; C7-C8-N9-O10 0°; C2-C3-O14-C15 132°; C3-O14-C15-C16 178° | 1.2 |
| 3 | C2-C3-C4-C5 64°; C3-C4-C5-C6 91°; C7-C8-N9-O10 179°; C2-C3-O14-C15 157°; C3-O14-C15-C16 -180° | 1.6 |
| 4 | C2-C3-C4-C5 59°; C3-C4-C5-C6 85°; C7-C8-N9-O10 -1°; C2-C3-O14-C15 79°; C3-O14-C15-C16 -177° | 3.3 |